# Electron affinities of radicals (computed, isolated molecules, 298.15 K, ±1.9 kJ/mol)

radical: anion | electron affinity (kJ/mol)
O=C(O)C1=C[N]C=C1: O=C(O)c1cc[n-]c1 | 281.5
[O]C(=O)c1cc[nH]c1: O=C([O-])c1cc[nH]c1 | 313.1